# Computed electron affinities of radicals (isolated molecules, 298.15 K, ±0.6 kcal/mol)

radical,anion,electron affinity (kcal/mol)
N#C[CH]Cc1cccc(-c2ccccc2)c1,N#C[CH-]Cc1cccc(-c2ccccc2)c1,39.6
N#C[CH]Cc1cccc(C(=O)O)c1,N#C[CH-]Cc1cccc(C(=O)O)c1,41.4
N#CCCc1cccc(C([O])=O)c1,N#CCCc1cccc(C(=O)[O-])c1,88.8
N#C[CH]Cc1cccc(Cl)c1,N#C[CH-]Cc1cccc(Cl)c1,41.0
N#C[CH]Cc1cccc([N+](=O)[O-])c1,N#C[CH-]Cc1cccc([N+](=O)[O-])c1,46.3
N#C[CH]c1cccc(C=[N+]=[N-])c1,N#C[CH-]c1cccc(C=[N+]=[N-])c1,49.2
N#C[CH]c1cccc(CCC(=O)O)c1,N#C[CH-]c1cccc(CCC(=O)O)c1,47.3
N#CCc1cccc(C[CH]C(=O)O)c1,N#CCc1cccc(C[CH-]C(=O)O)c1,50.1
N#CCc1cccc(CCC([O])=O)c1,N#CCc1cccc(CCC(=O)[O-])c1,87.3
N#C[CH]c1cccc(CS)c1,N#C[CH-]c1cccc(CS)c1,48.7
N#CCc1cccc(C[S])c1,N#CCc1cccc(C[S-])c1,57.0